Distorted molecules: calculated positions (Å) and forces (kcal/mol/Å, ±0.2); atoms in the order of the SMILES, hydrogens last

## C#CC/C=C/C=C\C=C/OC

Energy above the relaxed shape: 29.6 kcal/mol

atom x y z Fx Fy Fz
C1 -5.469 -1.837 0.446 0.2 0.4 0.2
C2 -4.692 -0.942 0.662 0.4 -0.9 -1.2
C3 -3.738 0.145 0.891 7.4 -0.2 1.4
C4 -2.720 0.245 -0.208 -130.2 7.6 -48.7
C5 -1.469 0.226 -0.205 130.3 -25.2 210.2
C6 -0.424 0.305 -1.072 24.2 8.5 -83.1
C7 0.919 0.283 -0.928 -1.5 -1.2 10.2
C8 1.636 0.163 0.321 -0.8 0.0 0.3
C9 2.976 0.136 0.404 0.4 0.0 -1.1
O10 3.769 0.199 -0.692 -0.2 0.2 0.6
C11 5.151 0.308 -0.398 0.5 -0.8 -0.6
H12 -6.154 -2.627 0.260 0.3 0.4 0.2
H13 -4.296 1.081 0.970 1.4 -0.1 -1.1
H14 -3.236 -0.008 1.847 1.5 -0.1 0.7
H15 -3.105 0.355 -1.216 -18.4 0.7 -3.8
H16 -1.034 0.081 1.012 -24.1 8.6 -70.4
H17 -0.828 0.405 -2.073 11.7 1.3 -13.9
H18 1.528 0.362 -1.819 -1.9 0.0 0.2
H19 1.099 0.089 1.254 -0.7 0.0 -0.3
H20 3.488 0.051 1.356 0.0 0.0 0.0
H21 5.675 0.301 -1.348 -0.1 0.1 0.1
H22 5.488 -0.537 0.206 -0.2 0.1 0.0
H23 5.365 1.239 0.128 0.0 0.5 0.3

Bond to hydrogen, length, relaxed length, force on H away from its neighbour:
C1–H12 1.062 1.062 -0.5
C3–H13 1.093 1.093 -0.9
C3–H14 1.091 1.091 1.3
C4–H15 1.085 1.085 10.1
C5–H16 1.301 1.084 -74.9
C6–H17 1.084 1.084 8.6
C7–H18 1.082 1.082 -1.2
C8–H19 1.079 1.079 0.1
C9–H20 1.084 1.084 0.0
C11–H21 1.085 1.085 -0.1
C11–H22 1.092 1.092 -0.1
C11–H23 1.091 1.091 0.6

## C[Si](C)(C)c1ccc(Cl)o1

Energy above the relaxed shape: 31.0 kcal/mol

atom x y z Fx Fy Fz
C1 -0.802 2.198 -0.496 65.9 -26.1 -63.8
Si2 0.169 0.509 -0.787 -40.6 20.3 29.1
C3 1.945 0.809 -0.967 26.4 -46.1 -24.3
C4 -0.517 -0.370 -2.259 -48.3 -101.6 73.3
C5 -0.105 -0.544 0.780 -11.8 -12.4 -39.7
C6 -0.720 -1.779 0.899 46.3 59.4 110.2
C7 -0.621 -2.017 2.449 -33.6 -52.7 -93.2
C8 0.007 -0.977 2.918 21.2 50.9 -4.0
Cl9 0.420 -0.642 4.495 8.5 8.8 22.3
O10 0.344 -0.009 1.969 -17.9 -39.2 12.0
H11 -0.585 2.783 -1.440 -6.4 -8.9 21.2
H12 -1.835 2.062 -0.444 -36.0 -2.8 12.4
H13 -0.313 2.698 0.299 -1.4 13.7 22.8
H14 2.141 1.423 -1.819 4.3 9.5 -16.8
H15 2.570 -0.138 -1.076 -22.7 22.7 -0.8
H16 2.363 1.289 -0.146 14.0 23.5 38.1
H17 -0.362 0.119 -3.150 0.0 22.3 -48.0
H18 -1.673 -0.674 -2.017 59.5 25.9 -21.8
H19 -0.030 -1.438 -2.276 -14.1 44.8 -6.0
H20 -1.065 -2.380 0.128 -15.9 -22.9 -23.1
H21 -0.948 -2.914 2.965 2.7 10.9 0.0

Bond to hydrogen, length, relaxed length, force on H away from its neighbour:
C1–H11 1.132 1.092 -23.5
C1–H12 1.043 1.090 36.6
C1–H13 1.059 1.090 22.9
C3–H14 1.068 1.090 19.6
C3–H15 1.140 1.090 -31.2
C3–H16 1.039 1.091 46.6
C4–H17 1.028 1.090 52.2
C4–H18 1.220 1.090 -67.2
C4–H19 1.174 1.090 -46.5
C6–H20 1.037 1.076 35.7
C7–H21 1.085 1.074 -9.8

## OCC[C@@H]1CS1

Energy above the relaxed shape: 4.9 kcal/mol

atom x y z Fx Fy Fz
O1 -1.895 0.354 -1.201 20.8 -31.7 28.9
C2 -1.116 1.118 -0.309 -7.8 34.2 21.5
C3 -0.383 0.204 0.637 10.4 -33.3 -37.5
C4 0.573 -0.709 -0.161 3.5 36.2 42.5
C5 1.753 -1.224 0.534 20.8 -22.2 31.0
S6 2.151 0.055 -0.647 1.0 4.8 -12.5
H7 -2.266 0.930 -1.819 -19.9 27.8 -32.4
H8 -1.767 1.791 0.305 6.5 -9.3 -10.5
H9 -0.406 1.797 -0.838 -6.1 -14.7 4.9
H10 -1.049 -0.455 1.183 -11.1 0.0 -0.2
H11 0.188 0.733 1.363 11.1 15.8 10.0
H12 0.149 -1.347 -0.866 -16.4 -17.3 -26.8
H13 1.941 -0.947 1.591 -8.4 -2.8 -17.9
H14 2.111 -2.238 0.306 -4.4 12.7 -1.1

Bond to hydrogen, length, relaxed length, force on H away from its neighbour:
O1–H7 0.923 0.957 47.1
C2–H8 1.120 1.093 -15.1
C2–H9 1.116 1.093 -15.2
C3–H10 1.084 1.094 6.7
C3–H11 1.064 1.091 20.6
C4–H12 1.041 1.082 35.4
C5–H13 1.109 1.082 -19.2
C5–H14 1.099 1.080 -12.9